**Conformers, calculated (isolated molecules, atoms numbered as in the SMILES, hydrogens last, ±0.1 kcal/mol)**

FC(F)c1ncc2occ(COc3cncnn3)c2n1:

conformer: shape | relative energy (kcal/mol)
1: F1-C2-C4-N5 -122°; C9-C10-C11-O12 -94°; C10-C11-O12-C13 77°; C11-O12-C13-C14 -177° | 0.00
2: F1-C2-C4-N5 -122°; C9-C10-C11-O12 96°; C10-C11-O12-C13 -76°; C11-O12-C13-C14 176° | 0.02
3: F1-C2-C4-N5 58°; C9-C10-C11-O12 -92°; C10-C11-O12-C13 78°; C11-O12-C13-C14 -179° | 0.12
4: F1-C2-C4-N5 -58°; C9-C10-C11-O12 -94°; C10-C11-O12-C13 77°; C11-O12-C13-C14 -177° | 0.12

NNC(=S)NCF:

1: H8-N1-N2-C3 126°; N1-N2-C3-S4 174°; N2-C3-N5-C6 173°; C3-N5-C6-F7 -90° | 0.00
2: H8-N1-N2-C3 32°; N1-N2-C3-S4 4°; N2-C3-N5-C6 -10°; C3-N5-C6-F7 74° | 0.58
3: H8-N1-N2-C3 39°; N1-N2-C3-S4 7°; N2-C3-N5-C6 -168°; C3-N5-C6-F7 82° | 1.79

13
NNC(=S)NCF conformer 1, 0.00 kcal/mol
N -0.634 -1.390 1.426
N 0.187 -1.525 0.302
C 0.457 -0.470 -0.508
S 1.554 -0.632 -1.742
N -0.265 0.643 -0.227
C -0.038 1.893 -0.845
F 0.886 2.641 -0.128
H -1.375 -2.076 1.387
H -0.095 -1.531 2.271
H 0.753 -2.345 0.157
H -0.832 0.593 0.605
H 0.363 1.733 -1.840
H -0.961 2.465 -0.859

13
NNC(=S)NCF conformer 2, 0.58 kcal/mol
N -1.644 -1.575 -0.689
N -0.560 -0.811 -0.229
C -0.613 0.544 -0.193
S -1.954 1.433 -0.578
N 0.556 1.136 0.206
C 1.659 0.446 0.743
F 2.360 -0.256 -0.245
H -2.109 -1.026 -1.408
H -2.311 -1.637 0.072
H 0.332 -1.242 -0.410
H 0.594 2.130 0.077
H 2.348 1.157 1.185
H 1.342 -0.300 1.468

13
NNC(=S)NCF conformer 3, 1.79 kcal/mol
N -1.506 1.802 1.277
N -0.340 1.139 0.878
C -0.352 0.058 0.060
S -1.721 -0.481 -0.690
N 0.883 -0.538 -0.047
C 1.169 -1.516 -1.030
F 1.486 -0.930 -2.246
H -2.216 1.093 1.440
H -1.837 2.330 0.478
H 0.433 1.270 1.507
H 1.671 0.004 0.270
H 2.037 -2.092 -0.721
H 0.294 -2.139 -1.176

O=C(CO)OC(=O)CCF:

1: O1-C2-C3-O4 -160°; C2-C3-O4-H13 -87°; O1-C2-O5-C6 -133°; C2-O5-C6-O7 11°; O5-C6-C8-C9 161°; hydrogen bond O4-H···O7 2.25 Å | 0.00
2: O1-C2-C3-O4 -1°; C2-C3-O4-H13 0°; O1-C2-O5-C6 -9°; C2-O5-C6-O7 141°; O5-C6-C8-C9 -146°; hydrogen bond O4-H···O1 2.11 Å | 0.01
3: O1-C2-C3-O4 -156°; C2-C3-O4-H13 -92°; O1-C2-O5-C6 -134°; C2-O5-C6-O7 17°; O5-C6-C8-C9 79° | 0.23
4: O1-C2-C3-O4 -13°; C2-C3-O4-H13 16°; O1-C2-O5-C6 -164°; C2-O5-C6-O7 14°; O5-C6-C8-C9 54°; hydrogen bond O4-H···O1 2.09 Å | 0.24
5: O1-C2-C3-O4 5°; C2-C3-O4-H13 -7°; O1-C2-O5-C6 173°; C2-O5-C6-O7 -3°; O5-C6-C8-C9 176°; hydrogen bond O4-H···O1 2.06 Å | 0.38

17
O=C(CO)OC(=O)CCF conformer 1, 0.00 kcal/mol
O -0.112 -1.608 2.897
C 0.128 -1.345 1.764
C 0.428 -2.386 0.698
O 1.100 -1.912 -0.436
O 0.235 0.001 1.390
C -0.414 0.402 0.273
O -1.217 -0.280 -0.306
C -0.037 1.809 -0.098
C -0.378 2.108 -1.535
F 0.435 1.340 -2.356
H -0.520 -2.868 0.459
H 1.067 -3.120 1.184
H 0.448 -1.587 -1.062
H 1.024 1.957 0.090
H -0.583 2.483 0.566
H -0.192 3.154 -1.768
H -1.411 1.852 -1.759

17
O=C(CO)OC(=O)CCF conformer 2, 0.01 kcal/mol
O 0.015 -1.557 -0.867
C -0.777 -1.234 -0.023
C -1.501 -2.212 0.861
O -1.144 -3.528 0.550
O -1.157 0.034 0.239
C -0.492 1.119 -0.359
O -1.153 2.042 -0.708
C 1.011 1.045 -0.421
C 1.615 2.420 -0.283
F 1.395 2.882 1.005
H -2.574 -2.054 0.732
H -1.256 -1.973 1.899
H -0.506 -3.481 -0.171
H 1.279 0.612 -1.385
H 1.396 0.380 0.348
H 1.158 3.125 -0.973
H 2.691 2.381 -0.443

17
O=C(CO)OC(=O)CCF conformer 3, 0.23 kcal/mol
O 0.579 0.127 3.158
C 0.172 0.261 2.050
C -0.995 1.158 1.671
O -1.640 0.797 0.479
O 0.713 -0.517 1.022
C 1.034 0.125 -0.135
O 1.165 1.316 -0.204
C 1.166 -0.844 -1.272
C -0.213 -1.211 -1.788
F -0.828 -0.071 -2.286
H -1.709 1.066 2.486
H -0.622 2.182 1.658
H -1.247 1.273 -0.256
H 1.664 -1.749 -0.927
H 1.746 -0.376 -2.062
H -0.844 -1.605 -0.993
H -0.140 -1.930 -2.601

17
O=C(CO)OC(=O)CCF conformer 4, 0.24 kcal/mol
O 1.769 1.358 1.597
C 0.892 1.200 0.801
C -0.171 2.242 0.545
O -0.133 3.214 1.552
O 0.833 -0.019 0.155
C 0.095 -0.236 -0.984
O -0.361 0.631 -1.665
C -0.003 -1.712 -1.249
C -0.530 -2.470 -0.052
F -1.759 -1.937 0.309
H -1.151 1.766 0.525
H 0.001 2.671 -0.443
H 0.714 3.122 2.002
H 0.995 -2.085 -1.487
H -0.646 -1.847 -2.114
H 0.135 -2.378 0.803
H -0.679 -3.519 -0.296

C#C[C@H](C=C)O/C=C/c1cccs1:

1: C2-C3-C4-C5 5°; C2-C3-O6-C7 -73°; C3-O6-C7-C8 4°; C7-C8-C9-C10 -177° | 0.00
2: C2-C3-C4-C5 116°; C2-C3-O6-C7 -73°; C3-O6-C7-C8 3°; C7-C8-C9-C10 -177° | 0.28
3: C2-C3-C4-C5 3°; C2-C3-O6-C7 62°; C3-O6-C7-C8 -179°; C7-C8-C9-C10 -180° | 0.51
4: C2-C3-C4-C5 6°; C2-C3-O6-C7 -73°; C3-O6-C7-C8 5°; C7-C8-C9-C10 -6° | 1.07
5: C2-C3-C4-C5 -133°; C2-C3-O6-C7 54°; C3-O6-C7-C8 173°; C7-C8-C9-C10 -180° | 1.12

C#C[C@H](C=C)O/C=C\c1cccs1:

1: C2-C3-C4-C5 5°; C2-C3-O6-C7 62°; C3-O6-C7-C8 168°; C7-C8-C9-C10 3° | 0.00
2: C2-C3-C4-C5 6°; C2-C3-O6-C7 -66°; C3-O6-C7-C8 -172°; C7-C8-C9-C10 -2° | 0.19
3: C2-C3-C4-C5 -134°; C2-C3-O6-C7 52°; C3-O6-C7-C8 161°; C7-C8-C9-C10 1° | 0.34
4: C2-C3-C4-C5 120°; C2-C3-O6-C7 -62°; C3-O6-C7-C8 -167°; C7-C8-C9-C10 -2° | 0.51
5: C2-C3-C4-C5 -130°; C2-C3-O6-C7 -70°; C3-O6-C7-C8 172°; C7-C8-C9-C10 -5° | 0.58

CO[C@](O)(C#N)CCCO:

1: C1-O2-C3-O4 56°; O2-C3-O4-H14 75°; O2-C3-C7-C8 -55°; C3-C7-C8-C9 -82°; C7-C8-C9-O10 73°; hydrogen bond O4-H···O10 1.74 Å | 0.00
2: C1-O2-C3-O4 59°; O2-C3-O4-H14 71°; O2-C3-C7-C8 58°; C3-C7-C8-C9 176°; C7-C8-C9-O10 60° | 2.84
3: C1-O2-C3-O4 59°; O2-C3-O4-H14 72°; O2-C3-C7-C8 59°; C3-C7-C8-C9 -178°; C7-C8-C9-O10 60° | 3.01
4: C1-O2-C3-O4 58°; O2-C3-O4-H14 76°; O2-C3-C7-C8 -73°; C3-C7-C8-C9 57°; C7-C8-C9-O10 50°; hydrogen bond O10-H···O2 2.07 Å | 3.22